Tautomeric equilibria (calculated, gas phase, 298.15 K, from a machine-learned potential, ±3 kJ/mol):

| tautomer A | tautomer B | ΔH (A to B) (kJ/mol) | ΔG (A to B) (kJ/mol) |
| --- | --- | --- | --- |
| O=C(NCCc1ccccc1)OCS | OC(=NCCc1ccccc1)OCS | 87.4 | 84.9 |
| O=C(NCCc1ccccc1)OC[N+](=O)[O-] | O=[N+]([O-])COC(O)=NCCc1ccccc1 | 87.1 | 88.4 |
| O=C(NCCc1ccccc1)OC[N+](=O)[O-] | [O-][N+](O)=COC(O)=NCCc1ccccc1 | 161.4 | 161.3 |
| O=C(NCCc1ccccc1)OC[N+](=O)[O-] | O=C(NCCc1ccccc1)OC=[N+]([O-])O | 72.5 | 71.0 |
| O=C(NCCl)OCC(F)(F)F | OC(=NCCl)OCC(F)(F)F | 75.1 | 76.0 |
| O=C(NCCl)OCCl | OC(=NCCl)OCCl | 79.7 | 81.0 |